Isomers (computed, isolated molecules, 298.15 K)

**C11H19NO3S (±0.3 kcal/mol)**

{"isomer": "CCCO[C@@]12S[C@@H]1C[C@@H](OC)[C@@H]2NC(C)=O", "relative_enthalpy_kcal_per_mol": 0.0}
{"isomer": "CCCO[C@@]12S[C@@H]1C[C@@H](OC)[C@H]2NC(C)=O", "relative_enthalpy_kcal_per_mol": 0.3}
{"isomer": "CCCO[C@@]12S[C@@H]1C[C@H](OC)[C@H]2NC(C)=O", "relative_enthalpy_kcal_per_mol": 2.3}

**C13H26F3N3O2 (±0.3 kcal/mol)**

{"isomer": "CN[C@@H](C)[C@@]1(C(F)(F)F)CCN[C@@]1(OC)N(C)CCCO", "relative_enthalpy_kcal_per_mol": 0.0}
{"isomer": "CN[C@@H](C)[C@]1(C(F)(F)F)CCN[C@@]1(OC)N(C)CCCO", "relative_enthalpy_kcal_per_mol": 0.0}
{"isomer": "CN[C@@H](C)[C@]1(C(F)(F)F)CCN[C@]1(OC)N(C)CCCO", "relative_enthalpy_kcal_per_mol": 1.6}
{"isomer": "CN[C@@H](C)[C@@]1(C(F)(F)F)CCN[C@]1(OC)N(C)CCCO", "relative_enthalpy_kcal_per_mol": 1.9}

**C13H13NO (±0.2 kcal/mol)**

{"isomer": "N#CC/C=C/[C@@H](C=O)Cc1ccccc1", "relative_enthalpy_kcal_per_mol": 0.0}
{"isomer": "N#CC/C=C\\[C@@H](C=O)Cc1ccccc1", "relative_enthalpy_kcal_per_mol": 0.7}

**C6H7N5O2S (±0.2 kcal/mol)**

{"isomer": "CSc1nncnc1/C(=N\\O)C(N)=O", "relative_enthalpy_kcal_per_mol": 0.0}
{"isomer": "CSc1nncnc1/C(=N/O)C(N)=O", "relative_enthalpy_kcal_per_mol": 2.5}

**C16H26F3N (±0.3 kcal/mol)**

{"isomer": "FC(F)(F)[C@@H]1CC[C@@H]1CCC[C@@H]1CC[C@@H]2CNCC[C@H]12", "relative_enthalpy_kcal_per_mol": 0.0}
{"isomer": "FC(F)(F)[C@@H]1CC[C@@H]1CCC[C@H]1CC[C@H]2CNCC[C@H]12", "relative_enthalpy_kcal_per_mol": 0.1}
{"isomer": "FC(F)(F)[C@@H]1CC[C@@H]1CCC[C@@H]1CC[C@H]2CNCC[C@@H]12", "relative_enthalpy_kcal_per_mol": 0.8}
{"isomer": "FC(F)(F)[C@@H]1CC[C@@H]1CCC[C@@H]1CC[C@H]2CNCC[C@H]12", "relative_enthalpy_kcal_per_mol": 2.4}

**C11H14N2OS (±0.7 kcal/mol)**

{"isomer": "O=C(Nc1ccccn1)[C@@H]1CCCSC1", "relative_enthalpy_kcal_per_mol": 0.0}
{"isomer": "CC(=O)N[C@@H]1CCc2cccnc2SC1", "relative_enthalpy_kcal_per_mol": 5.1}
{"isomer": "O=C(Nc1cccnc1)[C@@H]1CCCCS1", "relative_enthalpy_kcal_per_mol": 6.6}
{"isomer": "O=C(Nc1cccnc1)[C@@H]1CCCSC1", "relative_enthalpy_kcal_per_mol": 6.7}
{"isomer": "CC(=O)CNC(=S)NCc1ccccc1", "relative_enthalpy_kcal_per_mol": 11.1}
{"isomer": "O=C(CC[C@@H]1CCS1)Nc1ccccn1", "relative_enthalpy_kcal_per_mol": 16.8}
{"isomer": "C=C[C@@H]1CCC[C@H]1NC(=O)c1cscn1", "relative_enthalpy_kcal_per_mol": 19.1}
{"isomer": "O=C(N[C@@H]1CCC[C@@H]2C[C@@H]21)c1nccs1", "relative_enthalpy_kcal_per_mol": 21.8}
{"isomer": "CCOCN(C)c1cccc2scnc12", "relative_enthalpy_kcal_per_mol": 27.3}
{"isomer": "C=CCNC(=S)Nc1ccc(OC)cc1", "relative_enthalpy_kcal_per_mol": 38.1}
{"isomer": "CC(=O)C1(Sc2cccnn2)CCCC1", "relative_enthalpy_kcal_per_mol": 42.7}
{"isomer": "C=Cc1cncc(SC[C@@H]2COCN2)c1", "relative_enthalpy_kcal_per_mol": 49.7}